Computed geometry (gas phase, Å, at the energy minimum):

27
C9H15NO2
H -1.8138 0.4220 -2.7179
H 0.0552 -1.1094 -2.0710
C -0.5525 -0.6251 -1.3042
C 1.2766 0.3766 0.2195
C 0.5135 0.2854 1.5596
H 3.1257 -0.7617 -0.1006
C 2.0762 -0.9329 0.1285
H 1.9402 -2.6564 1.4894
C -2.2393 1.5157 -0.4358
C -1.9142 -0.2805 -1.8777
O -0.8028 0.7534 1.3454
H -2.9040 1.8652 0.3514
H -0.6924 -1.3310 -0.4845
O -2.7509 0.2834 -0.8859
H 1.9393 1.2418 0.2305
C -0.8246 1.4298 0.0920
H 0.4803 1.2413 -1.6279
H -2.2494 2.2467 -1.2565
H 1.6695 -1.5890 -0.6372
C 0.1411 0.6338 -0.7861
H -0.4526 2.4561 0.2232
H 2.6631 -1.2039 2.1967
H 0.9727 0.9041 2.3429
H -2.4261 -1.1707 -2.2364
H 0.3332 -1.3003 2.8527
N 0.5472 -1.1251 1.8808
C 1.8885 -1.5694 1.5090

Structure: C1C[C@H]2[C@H]3CCOC[C@H]3O[C@H]2N1

27
C9H15NO2
H 2.7139 -0.5143 1.5498
O -2.7572 0.8201 -0.3022
H -0.6617 -1.4760 1.3482
C 0.8236 0.1891 -1.0827
C -1.1238 -0.9592 -0.7054
H -3.0333 0.0423 1.5865
H -3.2121 -1.1861 -0.3303
C 2.2147 0.0631 0.7750
H 0.5789 1.2442 -0.8874
H 3.7817 -0.6722 -0.5658
H 1.9961 1.0558 1.1704
H -0.4694 1.5175 0.8724
C 0.9737 -0.5864 0.1990
H 3.6499 1.0831 -0.5471
O -0.2844 -0.3901 -1.7354
C -0.9752 0.6548 1.3076
C 3.0761 0.1566 -0.5193
C -2.5503 -0.4703 -0.8371
H -2.8057 1.7952 1.4613
H 2.3152 0.7923 -2.3452
N 2.1316 0.0582 -1.6771
H -1.1242 -2.0435 -0.8556
C -2.4641 0.8350 1.0817
H -2.8215 -0.4255 -1.8894
C -0.4682 -0.6410 0.6729
H 1.2485 -1.5971 -0.1213
H -0.7529 0.6544 2.3765

Structure: C1C[C@H]2[C@H]3CCOC[C@H]3O[C@@H]2N1

27
C9H15NO2
H -2.6082 -1.5458 0.4372
C 0.4727 -0.5815 -1.7392
H 2.6950 1.0083 0.2358
H 2.1454 2.2384 -2.1012
H 0.8539 0.5277 -3.4335
H 1.0867 1.7013 0.0023
H -1.6817 0.1409 3.4768
H 0.7623 -1.4816 -2.2838
O -2.5327 0.1381 1.6578
H -1.1024 0.9825 -0.3377
C 1.1518 -0.4421 -0.3418
H 2.9412 0.6570 -2.1660
C -1.1696 -0.1097 -0.2586
C 2.0337 1.1859 -1.8459
N 0.8140 0.6413 -2.4324
C -2.4982 -0.4570 0.3664
O -0.9340 -0.7041 -1.5217
H 0.0459 1.0397 1.9556
C -0.0349 -0.6417 0.5959
H -3.3401 -0.0481 -0.1866
C -0.1073 -0.0405 1.9852
C -1.5086 -0.3403 2.5169
H 1.9172 -1.2054 -0.2081
C 1.7884 0.9514 -0.3629
H -1.6214 -1.4244 2.6473
H -0.2069 -1.7207 0.6844
H 0.6380 -0.4697 2.6578

Structure: C1C[C@H]2[C@H]3CCOC[C@@H]3O[C@H]2N1